One bond to hydrogen stretched or pressed, calculated positions (bohr) and forces (hartree/bohr, ±0.00018). Atoms in the order of the SMILES, hydrogens last

molecule                         bond     relaxed length (bohr)  length (bohr)  force on H, away from its neighbour (hartree/bohr)  energy above the relaxed shape (hartree)
CC/C=N\OC(=O)COC(F)(F)F          C2–H18   2.055                  2.466          -0.0775                                             0.0196
O[C@@H]1C=C[C@H]([C@H]2CO2)C=C1  C6–H16   2.050                  2.460          -0.0772                                             0.0195
C#C/C=C\CCOC                     C8–H18   2.067                  2.274          -0.0489                                             0.0056
CN(C)c1ccc(C(C)(C)C)s1           C6–H20   2.039                  2.651          -0.0941                                             0.0387
Nc1ccc(CC(C=O)C=O)cc1            C10–H22  2.087                  1.919          0.0677                                              0.0052
Cc1ccc([C@H](Cl)CCP(C)C)cc1      C1–H15   2.058                  2.675          -0.0873                                             0.0365

CC/C=N\OC(=O)COC(F)(F)F:

21
positions, forces
C 4.827 -3.538 -2.276 0.0015 0.0046 0.0000
C 3.456 -1.760 -4.101 0.0222 0.0608 0.0087
C 0.666 -1.823 -3.676 0.0029 0.0043 0.0010
N -0.594 -0.577 -2.042 0.0002 0.0004 0.0013
O 1.056 0.998 -0.621 -0.0009 -0.0004 0.0002
C -0.195 2.397 1.148 -0.0003 0.0005 0.0005
O 0.984 3.795 2.459 -0.0001 -0.0006 -0.0005
C -3.043 2.051 1.253 -0.0002 -0.0001 -0.0001
O -4.077 3.687 3.110 -0.0001 0.0000 0.0003
C -4.528 2.605 5.356 -0.0005 0.0001 0.0005
F -5.238 4.377 6.953 0.0004 -0.0004 -0.0005
F -2.514 1.412 6.294 0.0000 0.0002 0.0000
F -6.376 0.875 5.218 0.0001 0.0001 0.0000
H 4.510 -2.953 -0.332 0.0000 -0.0002 0.0001
H 6.850 -3.504 -2.643 -0.0002 -0.0002 0.0002
H 4.169 -5.476 -2.490 -0.0008 0.0000 -0.0006
H 3.829 -2.321 -6.046 0.0012 0.0032 0.0005
H 4.274 0.546 -3.790 -0.0262 -0.0722 -0.0106
H -0.520 -3.072 -4.784 0.0005 -0.0002 -0.0008
H -3.525 0.085 1.608 0.0001 0.0001 0.0000
H -3.873 2.577 -0.546 0.0000 0.0000 -0.0001

O[C@@H]1C=C[C@H]([C@H]2CO2)C=C1:

20
positions, forces
O 3.871 -2.561 0.550 0.0003 0.0000 -0.0002
C 3.740 0.114 0.197 0.0000 0.0002 0.0000
C 2.508 1.349 2.435 -0.0002 0.0001 -0.0003
C 0.107 2.105 2.396 0.0007 -0.0001 0.0004
C -1.538 1.744 0.107 -0.0032 0.0015 0.0039
C -3.175 -0.573 0.606 -0.0446 0.0028 0.0513
C -3.649 -2.551 -1.265 -0.0033 -0.0001 0.0018
O -1.861 -2.929 0.737 -0.0018 0.0049 0.0013
C -0.018 1.460 -2.264 0.0003 -0.0012 -0.0010
C 2.389 0.722 -2.224 0.0000 0.0000 0.0004
H 2.139 -3.128 0.659 -0.0003 -0.0001 0.0002
H 5.705 0.714 0.065 0.0001 0.0000 -0.0001
H 3.620 1.502 4.144 0.0000 0.0000 0.0001
H -0.770 2.873 4.078 -0.0002 -0.0001 -0.0001
H -2.832 3.344 -0.083 0.0003 -0.0004 -0.0001
H -4.819 -0.293 2.414 0.0515 -0.0081 -0.0570
H -5.337 -3.696 -1.121 0.0001 0.0002 -0.0001
H -2.811 -2.390 -3.121 0.0003 0.0002 -0.0007
H -0.967 1.801 -4.046 0.0000 0.0001 0.0003
H 3.426 0.445 -3.965 -0.0001 0.0001 -0.0001

C#C/C=C\CCOC:

18
positions, forces
C 5.527 -2.671 4.173 -0.0004 0.0001 0.0000
C 3.337 -2.024 4.207 0.0003 -0.0001 0.0000
C 0.758 -1.244 4.304 -0.0002 0.0001 0.0000
C -0.763 -1.127 2.281 0.0005 -0.0002 0.0001
C 0.004 -1.763 -0.358 0.0001 -0.0003 0.0000
C -0.223 0.491 -2.114 0.0004 -0.0001 0.0004
O -2.782 1.236 -2.213 0.0003 0.0024 -0.0034
C -3.113 3.381 -3.750 0.0128 -0.0103 -0.0391
H 7.449 -3.242 4.139 0.0001 -0.0001 0.0000
H 0.034 -0.725 6.145 0.0000 0.0000 -0.0001
H -2.687 -0.493 2.550 -0.0005 0.0002 0.0001
H -1.207 -3.267 -1.086 0.0000 0.0001 0.0000
H 1.948 -2.444 -0.388 0.0000 0.0001 0.0000
H 0.441 -0.010 -4.011 -0.0003 0.0001 -0.0002
H 0.944 2.058 -1.423 0.0000 0.0000 0.0000
H -5.118 3.823 -3.767 0.0006 -0.0007 -0.0018
H -2.066 5.000 -3.005 0.0012 -0.0005 -0.0020
H -2.419 2.983 -5.879 -0.0149 0.0091 0.0457

CN(C)c1ccc(C(C)(C)C)s1:

29
positions, forces
C 1.291 -6.703 1.579 -0.0004 -0.0003 0.0005
N -0.975 -5.654 0.442 -0.0002 0.0005 -0.0002
C -3.281 -6.825 1.336 0.0000 0.0001 0.0011
C -1.088 -3.030 0.317 -0.0002 0.0006 0.0000
C -3.152 -1.485 0.541 -0.0053 0.0011 0.0010
C -2.555 1.108 0.098 -0.0545 0.0589 0.0037
C -0.075 1.548 -0.426 -0.0043 0.0068 0.0000
C 1.274 4.008 -0.948 0.0001 0.0003 0.0003
C -0.615 6.186 -0.855 0.0007 0.0009 -0.0007
C 3.327 4.457 1.044 0.0004 -0.0004 -0.0006
C 2.495 3.931 -3.572 -0.0004 0.0005 -0.0001
S 1.596 -1.282 -0.396 -0.0010 0.0001 0.0000
H 2.961 -5.965 0.637 0.0003 0.0001 -0.0003
H 1.268 -8.744 1.332 0.0001 0.0002 0.0000
H 1.431 -6.271 3.602 0.0000 0.0000 -0.0001
H -3.740 -6.276 3.286 0.0001 -0.0003 -0.0007
H -4.849 -6.294 0.119 -0.0001 -0.0001 -0.0002
H -3.054 -8.867 1.257 0.0000 0.0001 -0.0001
H -5.023 -2.150 0.998 0.0003 0.0000 -0.0001
H -4.366 3.040 0.223 0.0637 -0.0692 -0.0042
H -2.092 5.951 -2.273 0.0002 0.0002 0.0004
H -1.501 6.327 0.998 0.0000 0.0000 -0.0001
H 0.363 7.960 -1.236 0.0004 -0.0002 -0.0001
H 4.296 6.239 0.671 -0.0001 -0.0001 0.0002
H 2.508 4.533 2.930 -0.0002 0.0001 0.0003
H 4.730 2.947 1.015 -0.0001 0.0002 0.0001
H 3.453 5.715 -3.960 0.0000 -0.0001 0.0000
H 1.070 3.621 -5.027 0.0000 -0.0001 0.0000
H 3.882 2.415 -3.703 0.0003 -0.0003 0.0000

Nc1ccc(CC(C=O)C=O)cc1:

24
positions, forces
N 0.679 -1.391 -7.753 0.0000 0.0000 -0.0003
C 0.136 -0.845 -5.231 -0.0002 0.0002 0.0005
C -0.466 -2.780 -3.538 -0.0001 0.0005 0.0008
C -1.111 -2.225 -1.059 0.0002 0.0000 -0.0008
C -1.187 0.262 -0.180 0.0001 -0.0007 -0.0002
C -1.830 0.823 2.533 -0.0002 0.0004 0.0003
C 0.240 -0.050 4.331 0.0008 -0.0014 0.0014
C -0.448 0.307 7.095 0.0005 -0.0007 -0.0009
O -2.452 1.125 7.796 -0.0009 0.0005 0.0005
C 2.740 1.284 3.893 -0.0008 -0.0531 0.0339
O 4.709 0.560 4.785 0.0031 -0.0022 0.0023
C -0.599 2.176 -1.886 0.0002 0.0003 -0.0004
C 0.052 1.645 -4.375 -0.0002 -0.0004 0.0005
H 1.719 -0.065 -8.633 0.0001 0.0002 -0.0001
H 1.398 -3.128 -8.038 0.0000 -0.0003 -0.0001
H -0.438 -4.722 -4.175 0.0000 -0.0003 -0.0002
H -1.575 -3.762 0.211 0.0000 0.0000 0.0000
H -2.130 2.848 2.786 -0.0001 0.0001 -0.0001
H -3.596 -0.086 3.075 -0.0002 0.0000 0.0000
H 0.637 -2.068 4.106 -0.0001 -0.0001 0.0002
H 1.043 -0.237 8.445 0.0002 0.0000 0.0000
H 2.659 2.886 2.840 -0.0024 0.0565 -0.0373
H -0.661 4.127 -1.270 0.0000 0.0000 0.0000
H 0.487 3.172 -5.663 0.0001 0.0003 -0.0003

Cc1ccc([C@H](Cl)CCP(C)C)cc1:

32
positions, forces
C -8.526 2.677 -1.393 -0.0342 -0.0587 -0.0137
C -5.738 2.251 -1.706 -0.0028 -0.0055 -0.0022
C -3.993 3.442 -0.138 -0.0022 0.0004 0.0010
C -1.408 3.089 -0.473 0.0008 0.0001 -0.0005
C -0.510 1.524 -2.384 -0.0005 0.0003 0.0003
C 2.275 1.046 -2.623 0.0004 -0.0001 0.0003
Cl 3.347 1.741 -5.784 0.0000 0.0001 -0.0001
C 3.014 -1.669 -2.000 0.0004 0.0003 0.0002
C 2.260 -2.440 0.680 0.0005 0.0002 0.0001
P 3.812 -0.574 3.191 -0.0004 -0.0004 0.0000
C 6.983 -1.981 3.048 0.0004 0.0001 0.0002
C 2.561 -2.302 5.926 0.0006 0.0004 0.0004
C -2.248 0.322 -3.962 0.0001 0.0000 -0.0007
C -4.820 0.685 -3.625 0.0006 0.0001 -0.0007
H -9.905 0.450 -1.935 0.0442 0.0731 0.0178
H -8.977 3.265 0.526 -0.0027 -0.0047 -0.0006
H -9.190 4.148 -2.674 -0.0033 -0.0051 -0.0020
H -4.659 4.662 1.364 0.0002 -0.0001 0.0002
H -0.078 4.018 0.774 -0.0003 -0.0001 0.0000
H 3.295 2.358 -1.414 -0.0001 -0.0001 0.0000
H 2.101 -2.918 -3.363 -0.0002 -0.0003 -0.0002
H 5.049 -1.873 -2.270 -0.0003 0.0000 0.0000
H 0.223 -2.212 0.921 -0.0004 0.0000 0.0001
H 2.695 -4.440 0.968 0.0000 0.0000 0.0000
H 8.102 -1.308 4.642 -0.0002 -0.0001 -0.0002
H 7.939 -1.391 1.322 0.0000 0.0000 0.0002
H 6.904 -4.042 3.105 0.0000 0.0000 -0.0001
H 3.529 -1.684 7.636 -0.0002 0.0000 -0.0004
H 0.557 -1.889 6.146 -0.0002 0.0000 -0.0001
H 2.809 -4.339 5.716 0.0000 -0.0002 0.0000
H -1.576 -0.878 -5.477 -0.0002 0.0003 0.0004
H -6.145 -0.258 -4.868 0.0001 0.0001 0.0007